Computed bond lengths and angles of CC(=O)O[C@H]1CCC[C@@H]([N+](=O)[O-])N1 (gas phase, atoms numbered as in the SMILES, hydrogens last)

{"bond": "C1-C2", "length_angstrom": 1.496}
{"bond": "C2=O3", "length_angstrom": 1.204}
{"bond": "C2-O4", "length_angstrom": 1.354}
{"bond": "O4-C5", "length_angstrom": 1.457}
{"bond": "C5-C6", "length_angstrom": 1.528}
{"bond": "C6-C7", "length_angstrom": 1.527}
{"bond": "C7-C8", "length_angstrom": 1.522}
{"bond": "C8-C9", "length_angstrom": 1.526}
{"bond": "C9-N10", "length_angstrom": 1.548}
{"bond": "N10=O11", "length_angstrom": 1.220}
{"bond": "N10-O12", "length_angstrom": 1.219}
{"bond": "C9-N13", "length_angstrom": 1.419}
{"bond": "N13-C5", "length_angstrom": 1.430}

{"angle": "C1-C2-O3", "value_degrees": 125.6}
{"angle": "C1-C2-O4", "value_degrees": 111.2}
{"angle": "O3-C2-O4", "value_degrees": 123.1}
{"angle": "C2-O4-C5", "value_degrees": 114.4}
{"angle": "O4-C5-C6", "value_degrees": 107.1}
{"angle": "O4-C5-N13", "value_degrees": 111.9}
{"angle": "C6-C5-N13", "value_degrees": 111.2}
{"angle": "C5-C6-C7", "value_degrees": 111.7}
{"angle": "C6-C7-C8", "value_degrees": 109.4}
{"angle": "C7-C8-C9", "value_degrees": 108.8}
{"angle": "C8-C9-N10", "value_degrees": 108.4}
{"angle": "C8-C9-N13", "value_degrees": 112.6}
{"angle": "N10-C9-N13", "value_degrees": 112.7}
{"angle": "C9-N10-O11", "value_degrees": 118.2}